Isomers, computed (isolated molecules, 298.15 K, from a machine-learned potential, ±1.2 kJ/mol)

C13H22N2OSi

isomer	relative enthalpy (kJ/mol)
CO/C(C[Si](C)(C)C)=N/Cc1ccc(N)cc1	0.0
CO/C(C[Si](C)(C)C)=N\Cc1ccc(N)cc1	26.3

C3H8O2S

isomer	relative enthalpy (kJ/mol)
OCC[C@H](O)S	0.0
CO[C@](C)(O)S	8.1
OCCSCO	14.0
OCCOCS	47.1
COOCSC	282.4